## Proton affinities (calculated, isolated molecules, 298.15 K, machine-learned potential, ±0.5 kcal/mol)

### C#CCC=NCBr

| ion formed | atom | proton affinity (kcal/mol) |
| --- | --- | --- |
| C#CCC=[NH+]CBr | N | 217.2 |

### C#CCOCC(=O)O

| ion formed | atom | proton affinity (kcal/mol) |
| --- | --- | --- |
| C#CCOCC(O)=[OH+] | O | 196.2 |
| C#CC[OH+]CC(=O)O | O | 192.8 |
| C#CCOCC(=O)[OH2+] | O | 177.0 |

### N#CC1CCCC(CO)C1

| ion formed | atom | proton affinity (kcal/mol) |
| --- | --- | --- |
| N#CC1CCCC(C[OH2+])C1 | O | 196.9 |
| [NH+]#CC1CCCC(CO)C1 | N | 196.5 |